Proton affinities of CS(=O)(=O)NCC(N)=O, computed (gas phase, 298.15 K, from a machine-learned potential, ±2 kJ/mol):

ion formed,atom,proton affinity (kJ/mol)
CS(=O)(=O)NCC(N)=[OH+],O,889.6